Reaction enthalpies from bond strengths (calculated, isolated molecules, 298.15 K, bond dissociation enthalpies in kcal/mol, ±0.5 kcal/mol):

NCCOC(=O)NCC1CC1 + hydrogen ([H][H]) → CCOC(=O)NCC1CC1 + ammonia (N): ΔH -18.7 kcal/mol
  broken: C-N in NCCOC(=O)NCC1CC1 87.5, H-H in hydrogen ([H][H]) 104.1
  formed: C-H in CCOC(=O)NCC1CC1 103.1, N-H in ammonia (N) 107.2

NCCOC(=O)NCCO + hydrogen ([H][H]) → CCOC(=O)NCCO + ammonia (N): ΔH -17.5 kcal/mol
  broken: C-N in NCCOC(=O)NCCO 88.5, H-H in hydrogen ([H][H]) 104.1
  formed: C-H in CCOC(=O)NCCO 102.9, N-H in ammonia (N) 107.2